Computed conformers (isolated molecules, atoms numbered as in the SMILES, hydrogens last, machine-learned potential, ±0.4 kJ/mol)

O[C@H]1CC[C@@H](Oc2ccccc2)C1

conformer: shape | energy above the lowest (kJ/mol)
1: H14-O1-C2-C3 -67°; C4-C5-O6-C7 -75°; C5-O6-C7-C8 175° | 0.00
2: H14-O1-C2-C3 -63°; C4-C5-O6-C7 -169°; C5-O6-C7-C8 1° | 1.54
3: H14-O1-C2-C3 -60°; C4-C5-O6-C7 -174°; C5-O6-C7-C8 -177° | 7.70
4: H14-O1-C2-C3 178°; C4-C5-O6-C7 -75°; C5-O6-C7-C8 -180° | 9.59

O[C@H]1CC[C@H](c2ccc(F)cc2)C1

1: H14-O1-C2-C3 62°; C4-C5-C6-C7 -56° | 0.00
2: H14-O1-C2-C3 -175°; C4-C5-C6-C7 -55° | 0.35
3: H14-O1-C2-C3 61°; C4-C5-C6-C7 47° | 3.24
4: H14-O1-C2-C3 -178°; C4-C5-C6-C7 41° | 3.27
5: H14-O1-C2-C3 69°; C4-C5-C6-C7 -71° | 4.59

O[C@H]1CC[C@@H](c2cccs2)C1

1: H12-O1-C2-C3 -168°; C4-C5-C6-C7 -122° | 0.00
2: H12-O1-C2-C3 62°; C4-C5-C6-C7 70° | 1.29
3: H12-O1-C2-C3 -175°; C4-C5-C6-C7 57° | 1.96
4: H12-O1-C2-C3 -63°; C4-C5-C6-C7 -111° | 5.11
5: H12-O1-C2-C3 -178°; C4-C5-C6-C7 -123° | 6.10

OC[C@H]1CC[C@H](C(F)(F)F)C1

1: H12-O1-C2-C3 -180°; O1-C2-C3-C4 -63°; C5-C6-C7-F8 -179° | 0.00
2: H12-O1-C2-C3 179°; O1-C2-C3-C4 62°; C5-C6-C7-F8 -60° | 1.57
3: H12-O1-C2-C3 180°; O1-C2-C3-C4 179°; C5-C6-C7-F8 179° | 2.00
4: H12-O1-C2-C3 -62°; O1-C2-C3-C4 63°; C5-C6-C7-F8 59° | 2.44
5: H12-O1-C2-C3 -79°; O1-C2-C3-C4 -60°; C5-C6-C7-F8 -179° | 3.17

OC[C@H]1CC[C@H]([C@H]2CO2)C1

1: H11-O1-C2-C3 -63°; O1-C2-C3-C4 179°; C5-C6-C7-C8 -140° | 0.00
2: H11-O1-C2-C3 178°; O1-C2-C3-C4 63°; C5-C6-C7-C8 96° | 1.03
3: H11-O1-C2-C3 61°; O1-C2-C3-C4 179°; C5-C6-C7-C8 95° | 1.22
4: H11-O1-C2-C3 62°; O1-C2-C3-C4 178°; C5-C6-C7-C8 94° | 1.49
5: H11-O1-C2-C3 -179°; O1-C2-C3-C4 180°; C5-C6-C7-C8 93° | 2.25

OC[C@H]1CC[C@H]([C@@H]2CO2)C1

1: H11-O1-C2-C3 -60°; O1-C2-C3-C4 64°; C5-C6-C7-C8 21° | 0.00
2: H11-O1-C2-C3 63°; O1-C2-C3-C4 179°; C5-C6-C7-C8 -93° | 0.39
3: H11-O1-C2-C3 60°; O1-C2-C3-C4 177°; C5-C6-C7-C8 22° | 0.59
4: H11-O1-C2-C3 179°; O1-C2-C3-C4 64°; C5-C6-C7-C8 -91° | 0.72
5: H11-O1-C2-C3 180°; O1-C2-C3-C4 179°; C5-C6-C7-C8 -95° | 1.18